**Conformers (calculated, isolated molecules, atoms numbered as in the SMILES, hydrogens last, machine-learned potential, ±0.1 kcal/mol)**

C#CC[C@@H]1CC[C@@H](c2ccc(Cl)cc2)C1:

conformer: shape | relative energy (kcal/mol)
1: C2-C3-C4-C5 64°; C6-C7-C8-C9 56° | 0.00
2: C2-C3-C4-C5 64°; C6-C7-C8-C9 176° | 0.54
3: C2-C3-C4-C5 -63°; C6-C7-C8-C9 -112° | 0.56
4: C2-C3-C4-C5 64°; C6-C7-C8-C9 177° | 0.56

C#CC[C@@H]1CC[C@H](c2ccc(Cl)cc2)C1:

1: C2-C3-C4-C5 57°; C6-C7-C8-C9 123° | 0.00
2: C2-C3-C4-C5 59°; C6-C7-C8-C9 -54° | 0.61
3: C2-C3-C4-C5 -64°; C6-C7-C8-C9 121° | 0.81
4: C2-C3-C4-C5 -66°; C6-C7-C8-C9 121° | 0.81
5: C2-C3-C4-C5 179°; C6-C7-C8-C9 129° | 0.86

CC(=O)O/C=C/C=C/C=C/P(C)C:

1: C1-C2-O4-C5 -179°; C2-O4-C5-C6 -177°; C5-C6-C7-C8 -179°; C7-C8-C9-C10 -178°; C9-C10-P11-C12 -130° | 0.00
2: C1-C2-O4-C5 -178°; C2-O4-C5-C6 -177°; C5-C6-C7-C8 -179°; C7-C8-C9-C10 26°; C9-C10-P11-C12 -133° | 3.06
3: C1-C2-O4-C5 179°; C2-O4-C5-C6 -180°; C5-C6-C7-C8 29°; C7-C8-C9-C10 180°; C9-C10-P11-C12 -132° | 3.11
4: C1-C2-O4-C5 -177°; C2-O4-C5-C6 -169°; C5-C6-C7-C8 31°; C7-C8-C9-C10 -180°; C9-C10-P11-C12 -129° | 3.19
5: C1-C2-O4-C5 179°; C2-O4-C5-C6 -9°; C5-C6-C7-C8 179°; C7-C8-C9-C10 179°; C9-C10-P11-C12 130° | 3.28

CC(=O)O/C=C/C=C/C=C\P(C)C:

1: C1-C2-O4-C5 179°; C2-O4-C5-C6 178°; C5-C6-C7-C8 180°; C7-C8-C9-C10 179°; C9-C10-P11-C12 -127° | 0.00
2: C1-C2-O4-C5 -178°; C2-O4-C5-C6 -172°; C5-C6-C7-C8 29°; C7-C8-C9-C10 -180°; C9-C10-P11-C12 128° | 3.24
3: C1-C2-O4-C5 -178°; C2-O4-C5-C6 -173°; C5-C6-C7-C8 31°; C7-C8-C9-C10 180°; C9-C10-P11-C12 -126° | 3.25
4: C1-C2-O4-C5 -179°; C2-O4-C5-C6 4°; C5-C6-C7-C8 -179°; C7-C8-C9-C10 -179°; C9-C10-P11-C12 129° | 3.46